Calculated positions (Å), relaxed molecules. Atoms in no particular order

atom  x (Å)   y (Å)   z (Å)
O1    1.053   -0.166  2.347
O2    1.921   1.742   1.299
C3    -1.449  -0.727  0.367
C4    0.949   -0.134  -0.194
H5    -1.464  -0.203  1.317
H6    0.227   -1.984  0.632
H7    1.872   -0.605  -0.553
H8    0.337   0.401   -2.196
O9    1.676   1.787   -1.419
C10   0.562   0.895   -1.249
O11   -2.260  -0.099  -0.641
H12   -3.580  -1.282  0.535
H13   1.363   0.311   3.120
H14   -2.644  -2.185  -0.762
H15   -0.245  -1.730  -1.050
H16   2.060   2.109   0.416
C17   -0.112  -1.234  -0.084
H18   1.428   2.464   -2.052
H19   -0.323  1.456   -0.945
C20   -2.693  -1.343  -0.082
B21   1.323   0.527   1.201

SMILES: OC[C@H](C[C@@H]1CO1)B(O)O

atom  x (Å)   y (Å)   z (Å)
C1    0.069   1.398   0.470
C2    0.167   -0.114  0.216
H3    -1.807  -0.859  0.279
H4    1.075   3.109   1.216
H5    -1.557  -2.641  -1.366
F6    0.169   -1.954  -2.123
O7    -0.957  1.975   0.187
H8    -0.132  -2.727  -0.297
H9    -1.398  -0.107  -1.240
C10   1.269   2.051   1.081
H11   1.502   1.576   2.032
O12   1.142   -0.720  0.597
H13   2.135   1.900   0.438
C14   -0.665  -2.120  -1.026
C15   -1.010  -0.765  -0.465

SMILES: CC(=O)C(=O)CCF